Calculated geometry (isolated molecules, Å, at the energy minimum):

CN(C[C@@H]1CO1)N=O, C4H8N2O2

Rotational constants (GHz): 5.831, 1.106, 0.997

16
CN(C[C@@H]1CO1)N=O
H 1.733 0.128 0.802
N -0.765 -2.211 0.663
H 1.994 2.618 0.985
H -0.413 -0.079 -1.807
H 0.171 2.824 0.877
C -0.468 0.127 0.755
H -1.520 -1.486 -1.853
H -1.239 0.843 0.464
C 1.041 2.209 0.680
H 0.222 -1.744 -1.822
H -0.620 -0.158 1.796
N -0.604 -1.086 -0.019
C -0.578 -1.096 -1.469
O 1.042 1.562 -0.595
C 0.881 0.761 0.580
O -0.876 -3.210 -0.037

CN(CCC#N)N=O, C4H7N3O

Rotational constants (GHz): 3.192, 1.534, 1.251

15
CN(CCC#N)N=O
H 2.276 0.036 -1.065
H 1.550 -1.489 -1.616
H 0.793 1.317 0.526
C -1.640 1.064 -0.670
H -1.842 -0.158 1.015
H 0.724 0.052 -1.933
C 1.340 -0.499 -1.225
H 0.434 0.219 1.880
N 0.418 -1.916 0.432
N 0.640 -0.672 0.030
C -1.285 0.724 0.707
H -1.569 1.550 1.358
N -1.866 1.327 -1.773
O -0.189 -2.006 1.494
C 0.215 0.451 0.840

CN(CCF)N=O, C3H7FN2O

Rotational constants (GHz): 3.735, 2.099, 1.574

14
CN(CCF)N=O
N 0.342 0.055 -0.708
H 0.669 0.752 1.866
H -0.223 -0.624 2.569
H -1.527 0.901 -1.097
C -0.730 0.379 -1.622
H 1.023 -1.389 0.604
N 1.531 0.580 -0.964
H -1.130 -0.529 -2.073
F -1.319 0.726 1.556
C 0.130 -0.783 0.455
H -0.316 1.018 -2.395
O 2.399 0.314 -0.139
H -0.723 -1.427 0.247
C -0.126 0.028 1.702

CN(CCO)N=O, C3H8N2O2

Rotational constants (GHz): 4.456, 1.946, 1.455

15
CN(CCO)N=O
C -1.255 -1.298 0.417
H 0.663 -0.874 1.273
N 0.301 0.528 -0.229
H -0.561 -1.891 -1.263
O 0.490 0.932 -2.325
O -0.774 -2.318 -0.427
N -0.012 0.208 -1.468
H 2.183 1.408 -0.471
H -1.629 -1.789 1.314
H -2.084 -0.755 -0.043
H -0.584 0.330 1.630
H 0.838 2.541 -0.379
C -0.180 -0.321 0.853
C 1.233 1.610 0.022
H 1.372 1.688 1.095